Calculated enthalpies of homolysis of CC(C)(C)c1ccc2nncnc2c1C=Cc1ccccc1 (gas phase, 298.15 K, ±0.7 kcal/mol)

bond,radicals formed,enthalpy of homolysis (kcal/mol)
C-C,[CH3] + C[C](C)c1ccc2nncnc2c1C=Cc1ccccc1,69.2
C-C,C[C](C)C + [c]1ccc2nncnc2c1C=Cc1ccccc1,90.3
C-C,CC(C)(C)c1[c]c2ncnnc2cc1 + [CH]=Cc1ccccc1,109.6
C-C,[CH]=Cc1c(C(C)(C)C)ccc2nncnc12 + [c]1ccccc1,117.9
C-H,[CH2]C(C)(C)c1ccc2nncnc2c1C=Cc1ccccc1 + [H],100.1
C-H,CC(C)(C)c1[c]cc2nncnc2c1C=Cc1ccccc1 + [H],109.6
C-H,CC(C)(C)c1c[c]c2nncnc2c1C=Cc1ccccc1 + [H],114.9
C-H,CC(C)(C)c1ccc2nn[c]nc2c1C=Cc1ccccc1 + [H],109.5
C-H,CC(C)(C)c1ccc2nncnc2c1[C]=Cc1ccccc1 + [H],94.1
C-H,CC(C)(C)c1ccc2nncnc2c1C=[C]c1ccccc1 + [H],103.4
C-H,CC(C)(C)c1ccc2nncnc2c1C=Cc1[c]cccc1 + [H],111.6
C-H,CC(C)(C)c1ccc2nncnc2c1C=Cc1c[c]ccc1 + [H],112.5
C-H,CC(C)(C)c1ccc2nncnc2c1C=Cc1cc[c]cc1 + [H],113.0